Conformers, calculated (gas phase, atoms numbered as in the SMILES, hydrogens last, machine-learned potential, ±0.004 eV)

**CC(C)C/N=C\Cc1ccccc1**

conformer  shape                                                                     ΔE (eV)
1          C1-C2-C4-N5 -66°; C2-C4-N5-C6 115°; N5-C6-C7-C8 -148°; C6-C7-C8-C9 79°    0.000
2          C1-C2-C4-N5 -66°; C2-C4-N5-C6 112°; N5-C6-C7-C8 106°; C6-C7-C8-C9 139°    0.007
3          C1-C2-C4-N5 -62°; C2-C4-N5-C6 170°; N5-C6-C7-C8 -132°; C6-C7-C8-C9 -106°  0.010
4          C1-C2-C4-N5 -173°; C2-C4-N5-C6 -172°; N5-C6-C7-C8 -130°; C6-C7-C8-C9 70°  0.013

**C/C=N\CC**

conformer  shape             ΔE (eV)
1          C2-N3-C4-C5 94°   0.000
2          C2-N3-C4-C5 179°  0.002

**C/C=N/CC(=O)OC**

conformer  shape                                                  ΔE (eV)
1          C2-N3-C4-C5 97°; N3-C4-C5-O6 -36°; C4-C5-O7-C8 176°    0.000
2          C2-N3-C4-C5 -103°; N3-C4-C5-O6 36°; C4-C5-O7-C8 -177°  0.000
3          C2-N3-C4-C5 117°; N3-C4-C5-O6 137°; C4-C5-O7-C8 -180°  0.017
4          C2-N3-C4-C5 180°; N3-C4-C5-O6 -1°; C4-C5-O7-C8 180°    0.122

**C/C=N\CC(C)=O**

conformer  shape                                ΔE (eV)
1          C2-N3-C4-C5 170°; N3-C4-C5-C6 20°    0.000
2          C2-N3-C4-C5 -163°; N3-C4-C5-C6 -23°  0.001
3          C2-N3-C4-C5 -74°; N3-C4-C5-C6 -160°  0.001
4          C2-N3-C4-C5 -167°; N3-C4-C5-C6 -18°  0.003
5          C2-N3-C4-C5 -90°; N3-C4-C5-C6 -63°   0.018

**C/C=N/CC1CC1**

conformer  shape                                ΔE (eV)
1          C2-N3-C4-C5 117°; N3-C4-C5-C6 -154°  0.000
2          C2-N3-C4-C5 118°; N3-C4-C5-C6 81°    0.016
3          C2-N3-C4-C5 122°; N3-C4-C5-C6 -37°   0.018
4          C2-N3-C4-C5 -130°; N3-C4-C5-C6 -38°  0.019

**C/C=N/CCN**

conformer  shape                                                    ΔE (eV)
1          C2-N3-C4-C5 -120°; N3-C4-C5-N6 64°; C4-C5-N6-H15 176°    0.000
2          C2-N3-C4-C5 -118°; N3-C4-C5-N6 -176°; C4-C5-N6-H15 -58°  0.062
3          C2-N3-C4-C5 -122°; N3-C4-C5-N6 -176°; C4-C5-N6-H15 69°   0.066
4          C2-N3-C4-C5 104°; N3-C4-C5-N6 -72°; C4-C5-N6-H15 165°    0.071